Calculated geometry (gas phase, Å, at the energy minimum):

28
C9H17ClO
H 1.2121 -1.6550 -0.6311
C -0.7668 0.3831 1.0582
C 1.9904 -2.1908 1.9390
H -0.3976 2.5523 -1.1980
H -2.3244 2.5182 -2.6520
H 1.8272 -2.2738 3.0136
H -1.8454 0.3841 1.2219
H -3.4691 0.4311 -2.7477
C 0.9955 0.4694 -0.6720
H 1.5473 -3.0676 1.4634
H 2.7032 -0.7771 -0.3105
H -1.3216 1.1051 -3.0330
Cl 1.3898 0.5836 -2.4299
H -0.5981 -1.7553 1.2024
C -1.9522 1.5637 -2.2695
C -1.1581 1.7931 -1.0027
H 1.8248 -0.0582 1.8893
C 1.6307 -0.7883 -0.1103
O -3.0418 0.7065 -1.9362
H -0.3276 -0.9189 2.7236
H -0.9523 -0.3497 -0.9421
H -1.8416 2.2067 -0.2581
C -0.5085 0.5185 -0.4456
C 1.3657 -0.9183 1.3881
H 1.4582 1.3536 -0.2307
H -0.3693 1.2697 1.5652
C -0.1353 -0.8690 1.6496
H 3.0647 -2.2167 1.7550

Structure: C[C@@H]1CC[C@@H](CCO)[C@H](Cl)C1